Calculated positions (bohr) and forces (hartree/bohr, ±0.00018), distorted molecules. Atoms in the order of the SMILES, hydrogens last

C=CCS/C=C\CC#N:

Energy above the relaxed shape: 0.0132 hartree

18
positions, forces
C -0.896 3.953 3.928 -0.0260 0.0402 -0.0296
C -1.556 1.578 3.977 -0.0505 -0.0110 -0.0486
C -3.684 0.525 2.224 0.0145 0.0256 0.0190
S -2.473 -1.691 -0.053 -0.0068 -0.0117 0.0016
C -0.505 0.227 -1.803 0.0264 0.0070 -0.0120
C 1.538 -0.592 -3.156 -0.0366 0.0312 0.0187
C 2.267 -3.249 -3.269 0.0043 -0.0250 0.0090
C 5.002 -3.534 -3.374 0.0588 -0.0048 -0.0048
N 7.226 -3.686 -3.497 -0.0521 0.0031 0.0034
H -1.857 5.410 2.688 0.0107 -0.0226 0.0156
H 0.493 4.666 5.114 0.0258 0.0109 0.0190
H -0.636 0.241 5.049 0.0196 -0.0266 0.0255
H -4.666 2.142 1.294 0.0067 -0.0136 0.0045
H -5.055 -0.512 3.375 0.0015 -0.0001 -0.0050
H -0.968 2.234 -1.700 0.0026 -0.0050 -0.0041
H 2.582 0.778 -4.247 0.0014 0.0003 -0.0005
H 1.573 -4.313 -1.605 0.0015 0.0060 -0.0067
H 1.474 -4.169 -4.918 -0.0019 -0.0039 -0.0051

C=CC1(C)OCCO1:

Energy above the relaxed shape: 0.0081 hartree

18
positions, forces
C -1.030 -1.032 3.906 -0.0206 -0.0012 0.0143
C 0.924 -0.366 2.510 -0.0069 0.0044 -0.0203
C 0.729 0.993 -0.046 0.0070 -0.0241 0.0143
C 1.883 3.539 0.042 -0.0283 0.0054 0.0074
O -1.777 1.110 -0.831 -0.0106 0.0251 0.0144
C -2.366 -0.997 -2.260 -0.0107 -0.0123 -0.0315
C 0.160 -2.382 -2.549 0.0080 -0.0030 0.0055
O 1.992 -0.440 -1.949 -0.0163 -0.0152 0.0057
H -0.825 -1.961 5.746 0.0017 0.0029 -0.0100
H -2.958 -0.565 3.332 0.0067 -0.0014 0.0007
H 2.763 -0.866 3.095 0.0211 -0.0019 0.0050
H 1.751 4.286 -1.805 0.0027 0.0123 -0.0189
H 3.748 3.412 0.663 0.0324 -0.0015 0.0074
H 0.848 4.730 1.353 -0.0020 0.0010 0.0006
H -3.846 -2.196 -1.417 0.0066 0.0050 0.0018
H -3.105 -0.291 -4.112 0.0061 -0.0087 0.0124
H 0.549 -3.015 -4.448 0.0002 -0.0005 -0.0046
H 0.270 -4.045 -1.265 0.0029 0.0138 -0.0041

C/C=C\C=C\OC(F)(F)F:

Energy above the relaxed shape: 0.2732 hartree

17
positions, forces
C -4.314 0.613 3.746 -0.0843 0.0640 0.0298
C -2.631 2.695 2.971 0.0920 -0.2651 -0.1928
C -0.507 2.395 1.253 -0.4387 -0.3256 0.1551
C -0.180 -0.076 0.351 0.1079 -0.0144 -0.1140
C 2.051 -0.405 -1.583 -0.1333 0.0183 0.1113
O 2.153 -2.646 -2.760 0.0624 0.0118 -0.0523
C 4.217 -2.351 -4.454 0.0471 -0.0744 0.0210
F 4.705 -4.618 -5.348 -0.0359 -0.0265 -0.0286
F 6.551 -1.961 -3.468 -0.0101 0.0325 0.0406
F 4.106 -0.710 -6.244 -0.0342 0.0204 -0.0162
H -6.481 1.678 3.369 0.0528 -0.0402 0.0089
H -4.407 0.354 5.838 0.0062 0.0080 -0.0121
H -4.355 -1.245 3.053 0.0072 -0.0155 -0.0239
H -2.631 4.098 3.771 -0.0166 0.2684 0.1547
H 0.652 3.294 0.958 0.3653 0.3161 -0.0903
H -1.409 -1.698 0.334 -0.0025 0.0020 0.0103
H 3.152 1.080 -2.289 0.0148 0.0201 -0.0015